## Bond strengths of Oc1coc(S)n1, calculated (isolated molecules, 298.15 K, ±0.019 eV)

| bond | radicals formed | bond dissociation enthalpy (eV) |
| --- | --- | --- |
| C-H | Oc1[c]oc(S)n1 + [H] | 5.201 |
| C-O | [OH] + Sc1n[c]co1 | 5.108 |
| C-S | Oc1co[c]n1 + [SH] | 4.069 |
| O-H | [O]c1coc(S)n1 + [H] | 3.518 |
| S-H | Oc1coc([S])n1 + [H] | 3.315 |